Distorted molecules: computed forces (eV/Å, ±0.009) and positions (Å); atoms in the order of the SMILES, hydrogens last

CCOB(O)O

Energy above the relaxed shape: 3.92 eV

13
forces, positions
C 0.80 9.79 -3.50 1.42 -0.07 1.39
C 5.35 1.89 6.33 0.14 0.50 0.55
O -3.89 -3.67 -5.54 0.00 -0.45 -0.31
B -1.01 -1.46 -4.49 -1.12 -0.35 -1.14
O 1.02 -1.60 0.80 -1.93 0.76 -1.31
O -7.37 10.40 3.67 -1.45 -1.40 -2.32
H 0.63 0.43 0.35 2.16 -0.21 0.61
H -1.77 -8.37 4.11 1.37 -0.86 1.87
H 0.19 -0.44 -1.79 1.68 0.64 2.26
H -0.97 1.12 -1.17 -0.51 0.48 1.44
H -1.82 -0.81 0.57 0.65 1.45 0.14
H -0.15 0.57 0.24 -1.69 1.40 -0.63
H 9.00 -7.87 0.43 -0.82 -1.92 -2.27

C=CC/C(F)=N/C

Energy above the relaxed shape: 7.98 eV

15
forces, positions
C 2.85 -5.01 -3.37 2.10 -0.01 -1.76
C -4.82 -2.07 2.23 0.85 -0.31 -1.71
C 13.35 11.49 -26.89 -0.26 0.55 -0.84
C -12.68 -12.93 18.08 -0.72 0.18 0.13
F -0.84 -0.67 -2.81 -1.64 -1.00 0.05
N 2.68 5.07 9.58 -0.58 0.29 1.27
C -3.45 -5.24 -6.25 -1.19 -0.05 2.52
H 1.78 3.70 1.43 2.46 0.87 -1.51
H -1.91 2.28 1.45 2.85 -0.80 -2.31
H 0.64 1.05 0.14 0.41 -1.30 -2.02
H 1.14 0.04 3.08 -0.96 0.76 -1.84
H -2.09 -1.77 -1.36 0.44 1.49 -0.50
H 1.60 -1.48 1.11 -0.65 -0.74 3.05
H 2.83 2.20 1.97 -2.29 -0.86 2.04
H -1.09 3.35 1.62 -1.62 0.61 3.12